Computed positions (Å), a relaxed molecule. Atoms in the order of the SMILES, hydrogens last

# C/C=C(/SC)C1CC1

Bonds of each atom but hydrogen, with their lengths:
C1: C2 1.49, H9 1.09, H10 1.10, H11 1.09
C2: C1 1.49, C3 1.33, H12 1.08
C3: C2 1.33, S4 1.78, C6 1.49
S4: C3 1.78, C5 1.80
C5: S4 1.80, H13 1.08, H14 1.09, H15 1.09
C6: C3 1.49, C7 1.51, C8 1.51, H16 1.08
C7: C6 1.51, C8 1.50, H17 1.08, H18 1.08
C8: C6 1.51, C7 1.50, H19 1.08, H20 1.08

Angles: C1–C2–C3 125°, C2–C3–S4 118°, C2–C3–C6 123°, S4–C3–C6 119°, C3–S4–C5 100°, C3–C6–C7 121°, C3–C6–C8 120°, C7–C6–C8 59°, C6–C7–C8 60°, C6–C8–C7 60°

C2=C3 E: C1 and S4 on opposite sides

atom x y z
C1 -2.00 -0.13 -1.77
C2 -0.96 -1.02 -1.17
C3 -0.06 -0.65 -0.26
S4 0.99 -1.90 0.44
C5 2.60 -1.13 0.21
C6 0.06 0.75 0.24
C7 0.39 1.04 1.68
C8 -0.99 1.31 1.17
H9 -1.87 -0.06 -2.85
H10 -3.00 -0.55 -1.60
H11 -1.97 0.87 -1.35
H12 -0.94 -2.05 -1.51
H13 2.83 -1.00 -0.84
H14 2.64 -0.17 0.72
H15 3.34 -1.80 0.66
H16 0.46 1.45 -0.48
H17 1.03 1.89 1.89
H18 0.53 0.18 2.32
H19 -1.30 2.34 1.03
H20 -1.78 0.63 1.47